# Reaction enthalpies from bond strengths (calculated, gas phase, 298.15 K, bond dissociation enthalpies in kcal/mol, ±0.5 kcal/mol)

CC(=O)CCC(C=O)CC(C)=O + OO -> CC(=O)CO + CC(=O)CC(C=O)CO: ΔH -50.3 kcal/mol
  broken: C-C in CC(=O)CCC(C=O)CC(C)=O 85.6, O-O in OO 50.1
  formed: C-O in CC(=O)CO 90.4, C-O in CC(=O)CC(C=O)CO 95.6

OC(O)CCCl + [H][H] -> O + OCCCCl: ΔH -10.0 kcal/mol
  broken: O-C in OC(O)CCCl 99.5, H-H in [H][H] 104.1
  formed: O-H in O 118.6, C-H in OCCCCl 95.0

CC(=O)NC1COC(NC(C)=O)C1 + S -> CC(=O)S + CC(=O)NC1CC(N)CO1: ΔH 12.9 kcal/mol
  broken: C-N in CC(=O)NC1COC(NC(C)=O)C1 97.6, S-H in S 90.9
  formed: C-S in CC(=O)S 74.1, N-H in CC(=O)NC1CC(N)CO1 101.5

CO[SiH3] + OO -> O + OCO[SiH3]: ΔH -70.1 kcal/mol
  broken: H-C in CO[SiH3] 96.8, O-O in OO 50.1
  formed: H-O in O 118.6, C-O in OCO[SiH3] 98.4